# Effects of one substituent (computed, isolated molecules, 298.15 K, machine-learned potential, ±0.5 kcal/mol)

## Bond dissociation enthalpy

substituent	molecule	product	bond dissociation enthalpy (kcal/mol)
isopropyl	CC(C)N1CCN(C(N)=O)CC1	CC(C)N1[CH]CN(C(N)=O)CC1 + [H]	91.5
ethyl	CCN1CCN(C(N)=O)CC1	CCN1[CH]CN(C(N)=O)CC1 + [H]	92.6
H	NC(=O)N1CCNCC1	NC(=O)N1C[CH]NCC1 + [H]	92.7
tert-butyl	CC(C)(C)N1CCN(C(N)=O)CC1	CC(C)(C)N1[CH]CN(C(N)=O)CC1 + [H]	92.8
methyl	CN1CCN(C(N)=O)CC1	CN1[CH]CN(C(N)=O)CC1 + [H]	92.8
dimethylamino	CN(C)N1CCN(C(N)=O)CC1	CN(C)N1[CH]CN(C(N)=O)CC1 + [H]	92.8
carbamoyl	NC(=O)N1CCN(C(N)=O)CC1	NC(=O)N1[CH]CN(C(N)=O)CC1 + [H]	93.3
benzyl	NC(=O)N1CCN(Cc2ccccc2)CC1	NC(=O)N1C[CH]N(Cc2ccccc2)CC1 + [H]	93.4
acetyl	CC(=O)N1CCN(C(N)=O)CC1	CC(=O)N1[CH]CN(C(N)=O)CC1 + [H]	93.7
amino	NC(=O)N1CCN(N)CC1	NC(=O)N1C[CH]N(N)CC1 + [H]	94.0
nitro	NC(=O)N1CCN([N+](=O)[O-])CC1	NC(=O)N1C[CH]N([N+](=O)[O-])CC1 + [H]	94.3
cyclopropyl	NC(=O)N1CCN(C2CC2)CC1	NC(=O)N1C[CH]N(C2CC2)CC1 + [H]	94.3
ethynyl	C#CN1CCN(C(N)=O)CC1	C#CN1[CH]CN(C(N)=O)CC1 + [H]	94.9
hydroxymethyl	NC(=O)N1CCN(CO)CC1	NC(=O)N1C[CH]N(CO)CC1 + [H]	95.2
acetamido	CC(=O)NN1CCN(C(N)=O)CC1	CC(=O)NN1[CH]CN(C(N)=O)CC1 + [H]	95.5
cyano	N#CN1CCN(C(N)=O)CC1	N#CN1[CH]CN(C(N)=O)CC1 + [H]	95.6
hydroxy	NC(=O)N1CCN(O)CC1	NC(=O)N1C[CH]N(O)CC1 + [H]	96.2
mercapto	NC(=O)N1CCN(S)CC1	NC(=O)N1C[CH]N(S)CC1 + [H]	96.9
acetoxy	CC(=O)ON1CCN(C(N)=O)CC1	CC(=O)ON1[CH]CN(C(N)=O)CC1 + [H]	97.1
fluoro	NC(=O)N1CCN(F)CC1	NC(=O)N1C[CH]N(F)CC1 + [H]	97.5

substituent	molecule	product	bond dissociation enthalpy (kcal/mol)
methylthio	CSC(C)C	[CH2]C(C)SC + [H]	100.5
dimethoxyphosphoryl	COP(=O)(OC)C(C)C	[CH2]C(C)P(=O)(OC)OC + [H]	101.0
H	CCC (propane)	[CH2]CC + [H]	101.4
phosphono	CC(C)P(=O)(O)O	[CH2]C(C)P(=O)(O)O + [H]	101.4
ethyl	CCC(C)C	[CH2]C(C)CC + [H]	101.7
cyclopropyl	CC(C)C1CC1 (isopropylcyclopropane)	[CH2]C(C)C1CC1 + [H]	101.7
methyl	CC(C)C (isobutane)	[CH2]C(C)C + [H]	101.8
formyl	CC(C)C=O	[CH2]C(C)C=O + [H]	101.9
vinyl	C=CC(C)C	[CH2]C(C)C=C + [H]	101.9
diazomethyl	CC(C)C=[N+]=[N-]	[CH2]C(C)C=[N+]=[N-] + [H]	102.0
acetamido	CC(=O)NC(C)C	[CH2]C(C)NC(C)=O + [H]	102.1
azidocarbonyl	CC(C)C(=O)N=[N+]=[N-]	[CH2]C(C)C(=O)N=[N+]=[N-] + [H]	102.1
methoxycarbonyl	COC(=O)C(C)C	[CH2]C(C)C(=O)OC + [H]	102.1
acetyl	CC(=O)C(C)C	[CH2]C(C)C(C)=O + [H]	102.2
azido	CC(C)N=[N+]=[N-]	[CH2]C(C)N=[N+]=[N-] + [H]	102.9
trifluoromethyl	CC(C)C(F)(F)F	[CH2]C(C)C(F)(F)F + [H]	102.9
nitro	CC(C)[N+](=O)[O-]	[CH2]C(C)[N+](=O)[O-] + [H]	103.1
methylsulfonyloxy	CC(C)OS(C)(=O)=O	[CH2]C(C)OS(C)(=O)=O + [H]	103.2
dimethoxyphosphoryloxy	COP(=O)(OC)OC(C)C	[CH2]C(C)OP(=O)(OC)OC + [H]	103.3
phosphonooxy	CC(C)OP(=O)(O)O	[CH2]C(C)OP(=O)(O)O + [H]	103.4

## Deprotonation enthalpy

substituent	molecule	product	deprotonation enthalpy (kcal/mol)
nitro	O=C(OC[N+](=O)[O-])C(O)Cl	O=C(O[CH-][N+](=O)[O-])C(O)Cl	335.6
formyl	O=CCOC(=O)C(O)Cl	O=C[CH-]OC(=O)C(O)Cl	347.5
acetyl	CC(=O)COC(=O)C(O)Cl	CC(=O)[CH-]OC(=O)C(O)Cl	351.2
methylsulfonyl	CS(=O)(=O)COC(=O)C(O)Cl	CS(=O)(=O)[CH-]OC(=O)C(O)Cl	353.4
cyano	N#CCOC(=O)C(O)Cl	N#C[CH-]OC(=O)C(O)Cl	353.5
carboxy	O=C(O)COC(=O)C(O)Cl	O=C(O)[CH-]OC(=O)C(O)Cl	353.5
methoxycarbonyl	COC(=O)COC(=O)C(O)Cl	COC(=O)[CH-]OC(=O)C(O)Cl	355.4
carbamoyl	NC(=O)COC(=O)C(O)Cl	NC(=O)[CH-]OC(=O)C(O)Cl	360.2